Computed conformers of C[S@@](=O)[C@@H]1O[C@H]1[SiH3] (isolated molecules, atoms numbered as in the SMILES, hydrogens last, ±0.4 kJ/mol)

conformer: shape | relative energy (kJ/mol)
1: C1-S2-C4-O5 -58° | 0.0
2: C1-S2-C4-O5 159° | 7.5